Bonds broken and formed, calculated (gas phase, 298.15 K, bond dissociation enthalpies in kJ/mol, machine-learned potential, ±2 kJ/mol)

N#CCC(C=O)CB(O)O + [H][H] -> CC(C=O)CB(O)O + C#N
Broken: C-C in N#CCC(C=O)CB(O)O 503.7, H-H in [H][H] 435.4
Formed: C-H in CC(C=O)CB(O)O 430.6, C-H in C#N 528.3
ΔH = 939.1 - 958.9 = -19.8 kJ/mol